## Conformers of CP(C)Oc1cccc2c(O)cccc12 (computed, isolated molecules, atoms numbered as in the SMILES, hydrogens last, from a machine-learned potential, ±0.004 eV)

{"conformer": "1", "shape": "C1-P2-O4-C5 96°; P2-O4-C5-C6 -19°; C9-C10-O11-H25 179°", "energy_above_the_lowest_ev": 0.000}
{"conformer": "2", "shape": "C1-P2-O4-C5 173°; P2-O4-C5-C6 -40°; C9-C10-O11-H25 180°", "energy_above_the_lowest_ev": 0.023}
{"conformer": "3", "shape": "C1-P2-O4-C5 167°; P2-O4-C5-C6 12°; C9-C10-O11-H25 0°", "energy_above_the_lowest_ev": 0.044}
{"conformer": "4", "shape": "C1-P2-O4-C5 99°; P2-O4-C5-C6 -92°; C9-C10-O11-H25 180°", "energy_above_the_lowest_ev": 0.046}